# Computed reaction enthalpies from bond strengths (isolated molecules, 298.15 K, bond dissociation enthalpies in kcal/mol, machine-learned potential, ±0.6 kcal/mol)

CC(C)(C)c1cccc(C(=O)CC(=O)O)c1 + F (hydrogen fluoride) -> O=C(O)CC(=O)F + CC(C)(C)c1ccccc1 (tert-butylbenzene): ΔH 3.7 kcal/mol
  broken: C-C in CC(C)(C)c1cccc(C(=O)CC(=O)O)c1 100.0, F-H in F (hydrogen fluoride) 136.3
  formed: C-F in O=C(O)CC(=O)F 120.3, C-H in CC(C)(C)c1ccccc1 (tert-butylbenzene) 112.3

CC(C)(C)c1cccc(C(=O)CC(N)=O)c1 + Cl (hydrogen chloride) -> NC(=O)Cl + CC(=O)c1cccc(C(C)(C)C)c1: ΔH 5.0 kcal/mol
  broken: C-C in CC(C)(C)c1cccc(C(=O)CC(N)=O)c1 83.3, Cl-H in Cl (hydrogen chloride) 103.0
  formed: C-Cl in NC(=O)Cl 84.4, C-H in CC(=O)c1cccc(C(C)(C)C)c1 96.9